Computed proton affinities (isolated molecules, 298.15 K, from a machine-learned potential, ±2 kJ/mol)

C#CCC=CC1CC1B(O)O:

ion formed: atom; proton affinity (kJ/mol)
C#CCC=CC1CC1B(O)[OH2+]: O; 818

O=C(COO)NCCO:

OCCNC(=[OH+])COO: O; 922

CSCc1c(Oc2nnnn2B(O)O)ccc2conc12:

CSCc1c(Oc2[nH+]nnn2B(O)O)ccc2conc12: N; 884
CSCc1c(Oc2n[nH+]nn2B(O)O)ccc2conc12: N; 873
CSCc1c(Oc2nnnn2B(O)O)ccc2co[nH+]c12: N; 862
C[SH+]Cc1c(Oc2nnnn2B(O)O)ccc2conc12: S; 852
CSCc1c(Oc2nn[nH+]n2B(O)O)ccc2conc12: N; 820